**Bonds broken and formed, calculated (gas phase, 298.15 K, bond dissociation enthalpies in kJ/mol, ±2 kJ/mol)**

CN(C)CC#CCCN + N → CN(C)CN + C#CCCN
Broken: C-C in CN(C)CC#CCCN 483.4, N-H in N 448.6
Formed: C-N in CN(C)CN 336.0, C-H in C#CCCN 556.5
ΔH = 932.0 - 892.5 = 39.5 kJ/mol

CN(C)CC#CCS + O → CN(C)CC#CCO + S
Broken: C-S in CN(C)CC#CCS 258.0, O-H in O 496.4
Formed: C-O in CN(C)CC#CCO 336.4, S-H in S 380.5
ΔH = 754.4 - 716.9 = 37.5 kJ/mol